Geometry and vibrations, computed (isolated molecules, Å, at the energy minimum)

CC[C@@H]1C[C@@H]1C(F)F, C6H10F2

18
CC[C@@H]1C[C@@H]1C(F)F
H 0.452 -0.208 -2.217
C 0.956 -0.098 -0.055
C 0.310 -0.193 1.304
C -0.393 -1.525 1.528
H 0.307 -2.353 1.412
F -2.033 -0.442 -1.309
H 1.710 -0.853 -0.235
H -0.394 0.630 1.442
H 1.084 -0.051 2.061
C 1.208 1.232 -0.699
C 0.193 0.293 -1.295
C -1.242 0.667 -1.228
H 0.822 2.101 -0.185
H -0.815 -1.584 2.530
H -1.520 1.207 -0.325
H -1.198 -1.667 0.808
F -1.573 1.448 -2.294
H 2.124 1.396 -1.242

Vibrational wavenumbers, cm⁻¹: 52, 96, 167, 178, 236, 290, 358, 404, 465, 556, 594, 767, 805, 855, 880, 957, 991, 1020, 1063, 1073, 1091, 1120, 1127, 1145, 1204, 1212, 1244, 1299, 1338, 1357, 1382, 1422, 1433, 1476, 1503, 1508, 1516, 1523, 3038, 3042, 3071, 3106, 3115, 3129, 3142, 3154, 3184, 3237
Zero-point energy: 400 kJ/mol
Entropy at 298.15 K (vibrations below 60 cm^-1 counted as 60): 378.9 J/(mol K)
Rotational constants (GHz): 2.903, 1.497, 1.100

CC[C@@H]1C[C@H]1C(F)F, C6H10F2

18
CC[C@@H]1C[C@H]1C(F)F
C 0.362 -0.062 -0.563
H -0.020 -1.590 1.708
H 1.298 1.949 -0.534
H -0.065 -0.713 -1.317
H 0.150 1.689 -1.923
F -2.568 2.160 -0.251
C -0.587 0.937 0.034
H 2.242 -1.026 -0.282
H -2.105 0.662 -1.473
C 0.822 -1.897 1.088
C -1.998 0.935 -0.423
C 1.391 -0.709 0.325
H -0.461 1.191 1.078
H 0.464 -2.662 0.399
C 0.471 1.385 -0.937
F -2.740 0.061 0.314
H 1.573 -2.351 1.732
H 1.771 0.039 1.025

Vibrational wavenumbers, cm⁻¹: 58, 96, 116, 175, 243, 289, 350, 410, 481, 486, 591, 773, 816, 874, 926, 940, 986, 1034, 1060, 1080, 1093, 1109, 1124, 1145, 1210, 1215, 1238, 1291, 1326, 1353, 1380, 1419, 1424, 1475, 1494, 1506, 1513, 1526, 3031, 3039, 3069, 3079, 3114, 3122, 3140, 3145, 3176, 3235
Zero-point energy: 399 kJ/mol
Entropy at 298.15 K (vibrations below 60 cm^-1 counted as 60): 382.8 J/(mol K)
Rotational constants (GHz): 3.438, 1.210, 0.960

CC[C@@H]1C[C@@H]1CN, C6H13N

20
CC[C@@H]1C[C@@H]1CN
C 0.707 0.469 0.186
C 0.818 -0.801 -0.619
H 2.199 -2.452 -0.912
H 0.709 1.025 2.356
H 2.190 -1.793 0.726
H 1.507 1.175 -0.001
H -1.553 0.473 -1.890
H -0.618 2.176 0.574
H 2.979 -0.908 -0.575
H -2.724 0.845 0.757
C -0.614 1.093 0.552
H -1.889 -0.598 0.250
C 2.121 -1.535 -0.330
H 0.761 -0.568 -1.685
C -1.921 0.482 0.113
N -2.304 0.751 -1.271
C 0.219 0.419 1.610
H -2.428 1.746 -1.408
H -0.135 -0.540 1.965
H -0.024 -1.458 -0.398

Vibrational wavenumbers, cm⁻¹: 80, 86, 187, 196, 237, 254, 338, 365, 456, 551, 762, 785, 806, 860, 880, 897, 961, 975, 1030, 1051, 1070, 1096, 1119, 1124, 1146, 1203, 1235, 1250, 1305, 1342, 1360, 1392, 1414, 1419, 1443, 1493, 1502, 1506, 1508, 1514, 1664, 3025, 3036, 3050, 3073, 3092, 3111, 3117, 3130, 3136, 3147, 3224, 3495, 3578
Zero-point energy: 485 kJ/mol
Entropy at 298.15 K (vibrations below 60 cm^-1 counted as 60): 372.5 J/(mol K)
Rotational constants (GHz): 4.213, 1.642, 1.323